Computed enthalpies of isomers (isolated molecules, 298.15 K)

C9H10O (±0.5 kcal/mol):

isomer: relative enthalpy (kcal/mol)
C#CC1=C[C@H](CC(C)=O)C1: 0.0
C#CCC1=C[C@H](C(C)=O)C1: 3.5
CC#CC1=C[C@H]([C@H]2CO2)C1: 25.3

C8H6N2O (±0.5 kcal/mol):

N#Cc1ccccc1C(N)=O: 0.0
O=Cc1ccc2nc[nH]c2c1: 4.7
CC(=O)c1ccc(C#N)nc1: 19.6

C5H7NO3S (±0.2 kcal/mol):

C[S@](=O)[C@@H]1C(=O)N[C@H]1C=O: 0.0
C[S@](=O)[C@@H]1C(=O)N[C@@H]1C=O: 0.6
C[S@](=O)[C@H]1C(=O)N[C@@H]1C=O: 0.9
C[S@](=O)[C@H]1C(=O)N[C@H]1C=O: 1.2

C9H11F3N2OS (±0.7 kcal/mol):

CS[C@H]1C[C@@H](OC(F)(F)F)Cc2cn[nH]c21: 0.0
CC(C)[C@H](OC(F)(F)F)Sc1cnccn1: 3.0
N#C[C@H]1C[C@H]2NCSCC[C@@]12OC(F)(F)F: 20.3

C7H8N2O2 (±0.2 kcal/mol):

COc1cccc(/C=N/O)n1: 0.0
COc1cccc(/C=N\O)n1: 0.9

C11H10ClNO (±0.2 kcal/mol):

C=C/C=C(/C(=O)CCl)c1ccncc1: 0.0
C=C/C=C(\C(=O)CCl)c1ccncc1: 1.1

C4H11NOSi (±0.3 kcal/mol):

C=CCO[SiH2]CN: 0.0
C[Si](C)(C)/C=N/O: 12.3
CC[C@H](C[SiH3])N=O: 54.1

C12H11NO2 (±0.2 kcal/mol):

Cc1ccc([C@H](O)/C=C/C(=O)C#N)cc1: 0.0
Cc1ccc([C@H](O)/C=C\C(=O)C#N)cc1: 3.5